Computed conformers of COC(=O)[C@H]1CCC=C[C@@H]1OC(C)=O (isolated molecules, atoms numbered as in the SMILES, hydrogens last, ±0.4 kJ/mol)

{"conformer": "1", "shape": "C1-O2-C3-O4 7°; O2-C3-C5-C6 -42°; C9-C10-O11-C12 147°; C10-O11-C12-C13 174°", "relative_energy_kj_per_mol": 0.0}
{"conformer": "2", "shape": "C1-O2-C3-O4 -6°; O2-C3-C5-C6 150°; C9-C10-O11-C12 146°; C10-O11-C12-C13 176°", "relative_energy_kj_per_mol": 0.1}
{"conformer": "3", "shape": "C1-O2-C3-O4 1°; O2-C3-C5-C6 82°; C9-C10-O11-C12 81°; C10-O11-C12-C13 178°", "relative_energy_kj_per_mol": 0.6}
{"conformer": "4", "shape": "C1-O2-C3-O4 1°; O2-C3-C5-C6 -161°; C9-C10-O11-C12 157°; C10-O11-C12-C13 -179°", "relative_energy_kj_per_mol": 4.3}
{"conformer": "5", "shape": "C1-O2-C3-O4 0°; O2-C3-C5-C6 49°; C9-C10-O11-C12 76°; C10-O11-C12-C13 179°", "relative_energy_kj_per_mol": 5.0}